Bonds broken and formed (computed, gas phase, 298.15 K, bond dissociation enthalpies in kcal/mol, ±0.5 kcal/mol)

C#Cc1cccc(C)c1 + water (O) → methanol (CO) + ethynylbenzene (C#Cc1ccccc1)
Broken: C-C in C#Cc1cccc(C)c1 103.5, O-H in water (O) 118.6
Formed: C-O in methanol (CO) 91.8, C-H in ethynylbenzene (C#Cc1ccccc1) 112.9
ΔH = 222.1 - 204.7 = 17.4 kcal/mol